# Conformers (calculated, gas phase, atoms numbered as in the SMILES, hydrogens last, from a machine-learned potential, ±0.1 kcal/mol)

## CO/C(CBr)=N\CC(F)(F)F

| conformer | shape | energy above the lowest (kcal/mol) |
| --- | --- | --- |
| 1 | C1-O2-C3-C4 -15°; O2-C3-C4-Br5 -72°; C3-N6-C7-C8 -173°; N6-C7-C8-F9 -61° | 0.00 |
| 2 | C1-O2-C3-C4 17°; O2-C3-C4-Br5 72°; C3-N6-C7-C8 100°; N6-C7-C8-F9 -61° | 0.76 |
| 3 | C1-O2-C3-C4 -14°; O2-C3-C4-Br5 -74°; C3-N6-C7-C8 103°; N6-C7-C8-F9 -61° | 1.18 |

## CO/C(CBr)=N/CCC#N

| conformer | shape | energy above the lowest (kcal/mol) |
| --- | --- | --- |
| 1 | C1-O2-C3-C4 179°; O2-C3-C4-Br5 -99°; C3-N6-C7-C8 109°; N6-C7-C8-C9 -67° | 0.00 |
| 2 | C1-O2-C3-C4 178°; O2-C3-C4-Br5 -102°; C3-N6-C7-C8 -115°; N6-C7-C8-C9 -176° | 1.05 |
| 3 | C1-O2-C3-C4 -177°; O2-C3-C4-Br5 94°; C3-N6-C7-C8 172°; N6-C7-C8-C9 179° | 1.32 |
| 4 | C1-O2-C3-C4 -180°; O2-C3-C4-Br5 98°; C3-N6-C7-C8 -180°; N6-C7-C8-C9 63° | 1.45 |
| 5 | C1-O2-C3-C4 -175°; O2-C3-C4-Br5 93°; C3-N6-C7-C8 155°; N6-C7-C8-C9 -63° | 1.68 |

## CO/C(CBr)=N\CCC#N

| conformer | shape | energy above the lowest (kcal/mol) |
| --- | --- | --- |
| 1 | C1-O2-C3-C4 29°; O2-C3-C4-Br5 66°; C3-N6-C7-C8 98°; N6-C7-C8-C9 -61° | 0.00 |
| 2 | C1-O2-C3-C4 13°; O2-C3-C4-Br5 74°; C3-N6-C7-C8 -180°; N6-C7-C8-C9 -179° | 1.17 |
| 3 | C1-O2-C3-C4 -17°; O2-C3-C4-Br5 -72°; C3-N6-C7-C8 83°; N6-C7-C8-C9 177° | 1.53 |
| 4 | C1-O2-C3-C4 -13°; O2-C3-C4-Br5 -73°; C3-N6-C7-C8 178°; N6-C7-C8-C9 -65° | 1.97 |

## CO/C(CBr)=N/COC(F)(F)F

| conformer | shape | energy above the lowest (kcal/mol) |
| --- | --- | --- |
| 1 | C1-O2-C3-C4 179°; O2-C3-C4-Br5 -102°; C3-N6-C7-O8 126°; N6-C7-O8-C9 -91°; C7-O8-C9-F10 55° | 0.00 |
| 2 | C1-O2-C3-C4 -177°; O2-C3-C4-Br5 92°; C3-N6-C7-O8 -74°; N6-C7-O8-C9 -170°; C7-O8-C9-F10 -179° | 0.32 |
| 3 | C1-O2-C3-C4 -178°; O2-C3-C4-Br5 102°; C3-N6-C7-O8 -165°; N6-C7-O8-C9 -93°; C7-O8-C9-F10 -65° | 0.56 |

## CO/C(CBr)=N\COC(F)(F)F

| conformer | shape | energy above the lowest (kcal/mol) |
| --- | --- | --- |
| 1 | C1-O2-C3-C4 15°; O2-C3-C4-Br5 73°; C3-N6-C7-O8 176°; N6-C7-O8-C9 -91°; C7-O8-C9-F10 -64° | 0.00 |
| 2 | C1-O2-C3-C4 13°; O2-C3-C4-Br5 73°; C3-N6-C7-O8 176°; N6-C7-O8-C9 92°; C7-O8-C9-F10 -56° | 0.17 |
| 3 | C1-O2-C3-C4 13°; O2-C3-C4-Br5 73°; C3-N6-C7-O8 178°; N6-C7-O8-C9 180°; C7-O8-C9-F10 60° | 0.31 |

## CO/C(CBr)=N/C[SiH3]

| conformer | shape | energy above the lowest (kcal/mol) |
| --- | --- | --- |
| 1 | C1-O2-C3-C4 178°; O2-C3-C4-Br5 -95°; C3-N6-C7-Si8 95° | 0.00 |
| 2 | C1-O2-C3-C4 -180°; O2-C3-C4-Br5 -5°; C3-N6-C7-Si8 -179° | 4.60 |